Bond lengths and angles (computed, gas phase, atoms numbered as in the SMILES, hydrogens last)

**C=C(C)/N=C/C=C/NC(C)=O**

bond,length (Å)
C1=C2,1.338
C2-C3,1.496
C2-N4,1.408
N4=C5,1.279
C5-C6,1.446
C6=C7,1.342
C7-N8,1.383
N8-C9,1.379
C9-C10,1.506
C9=O11,1.212

angle,value (degrees)
C1-C2-C3,123.9
C1-C2-N4,122.3
C3-C2-N4,113.6
C2-N4-C5,118.0
N4-C5-C6,121.4
C5-C6-C7,121.0
C6-C7-N8,123.9
C7-N8-C9,122.6
N8-C9-C10,114.5
N8-C9-O11,122.0
C10-C9-O11,123.5

**C=C(C)/N=C\C=C/NC(C)=O**

bond,length (Å)
C1=C2,1.336
C2-C3,1.497
C2-N4,1.410
N4=C5,1.281
C5-C6,1.453
C6=C7,1.345
C7-N8,1.385
N8-C9,1.381
C9-C10,1.506
C9=O11,1.211

angle,value (degrees)
C1-C2-C3,124.0
C1-C2-N4,122.3
C3-C2-N4,113.5
C2-N4-C5,120.3
N4-C5-C6,127.7
C5-C6-C7,124.3
C6-C7-N8,125.9
C7-N8-C9,121.9
N8-C9-C10,114.6
N8-C9-O11,122.1
C10-C9-O11,123.3

**C=C(C)/N=C/C=C\OC(F)(F)F**

bond,length (Å)
C1=C2,1.338
C2-C3,1.496
C2-N4,1.410
N4=C5,1.278
C5-C6,1.453
C6=C7,1.333
C7-O8,1.383
O8-C9,1.350
C9-F10,1.315
C9-F11,1.333
C9-F12,1.333

angle,value (degrees)
C1-C2-C3,124.2
C1-C2-N4,122.1
C3-C2-N4,113.6
C2-N4-C5,117.8
N4-C5-C6,120.1
C5-C6-C7,124.1
C6-C7-O8,120.2
C7-O8-C9,115.6
O8-C9-F10,107.9
O8-C9-F11,112.0
O8-C9-F12,112.1
F10-C9-F11,108.9
F10-C9-F12,108.9
F11-C9-F12,107.0

**C=C(C)/N=C\C=C/c1ccc(N)cc1**

bond,length (Å)
C1=C2,1.338
C2-C3,1.497
C2-N4,1.407
N4=C5,1.282
C5-C6,1.459
C6=C7,1.348
C7-C8,1.464
C8:C9,1.399
C9:C10,1.386
C10:C11,1.397
C11-N12,1.393
C11:C13,1.397
C13:C14,1.385
C14:C8,1.400

angle,value (degrees)
C1-C2-C3,123.8
C1-C2-N4,122.7
C3-C2-N4,113.3
C2-N4-C5,120.7
N4-C5-C6,127.1
C5-C6-C7,124.8
C6-C7-C8,127.8
C7-C8-C9,123.3
C7-C8-C14,119.2
C9-C8-C14,117.5
C8-C9-C10,121.3
C9-C10-C11,120.6
C10-C11-N12,120.7
C10-C11-C13,118.6